Computed enthalpies of isomers (isolated molecules, 298.15 K):

**C10H11FO (±0.01 eV)**

isomer: ΔH relative to the lowest isomer listed (eV)
- F[C@@H]1C[C@@H](c2ccccc2)CO1: 0.000
- F[C@@H]1C[C@H](c2ccccc2)CO1: 0.009

**C8H8N2O3 (±0.02 eV)**

- N=C(CO)c1ccc([N+](=O)[O-])cc1: 0.000
- N=C(C[N+](=O)[O-])Oc1ccccc1: 0.125
- O=[N+]([O-])c1ccc([C@@H]2N[C@@H]2O)cc1: 0.642
- O=[N+]([O-])c1ccc(C/C=N/O)cc1: 1.149

**C13H14O2 (±0.011 eV)**

- O=C(O)c1cccc(/C=C/C2CCC2)c1: 0.000
- O=C(O)c1cccc(/C=C\C2CCC2)c1: 0.060

**C12H11N3O (±0.03 eV)**

- CC(=O)c1cc(N)nc(-c2ccccc2)n1: 0.000
- NC(=O)c1nccc(Cc2ccccc2)n1: 0.132
- NC(=O)c1cnc(Cc2ccccc2)cn1: 0.194
- CC(=O)Nc1cnc(-c2ccccc2)nc1: 0.220
- NC(=O)c1cncc(Cc2cccnc2)c1: 0.376
- CC(=O)c1cnc(/N=C/c2ccccc2)[nH]1: 0.628
- N#CCN(CO)c1cccc2cccnc12: 1.199
- C#Cc1cccnc1CCCc1ncon1: 3.433

**C14H17N (±0.03 eV)**

- CC/C=C/C=C/C=C/c1ccc(N)cc1: 0.000
- Cc1ccc(/C=C/C=C/C=C/CN)cc1: 0.224
- CC(C)/C=C/C=C/C=C/c1ccncc1: 0.246
- Nc1ccc(/C=C/C=C/C2CCC2)cc1: 0.454
- NC/C=C/C=C/C=C/Cc1ccccc1: 0.456
- CN(C)/C=C/C=C/C=C/c1ccccc1: 0.535

**C18H25NO2 (±0.013 eV)**

- CN(c1ccccc1)[C@@H]1CCC[C@@]2(CO)C[C@@H]3CCO[C@]312: 0.000
- CN(c1ccccc1)[C@@H]1CCC[C@@]2(CO)C[C@H]3CCO[C@@]312: 0.411
- CN(c1ccccc1)[C@@H]1CCC[C@]2(CO)C[C@@H]3CCO[C@@]312: 1.510
- CN(c1ccccc1)[C@@H]1CCC[C@@]2(CO)C[C@@H]3CCO[C@@]312: 3.094

**C20H32S2 (±0.014 eV)**

- CC(C)c1cccc(CS[C@@H]2CCCCC[C@@H](C(C)C)S2)c1: 0.000
- CC(C)c1cccc(CS[C@@H]2CCCCC[C@H](C(C)C)S2)c1: 0.112

**C11H13ClS (±0.01 eV)**

- CS[C@@H]1CC[C@H]1c1ccc(Cl)cc1: 0.000
- CS[C@@H]1CC[C@@H]1c1ccc(Cl)cc1: 0.038